## Electron affinities of radicals (computed, isolated molecules, 298.15 K, ±0.4 kcal/mol)

radical: anion; electron affinity (kcal/mol)
CN(C)CCC[S]: CN(C)CCC[S-]; 44.2